# Conformers, computed (isolated molecules, atoms numbered as in the SMILES, hydrogens last, ±0.4 kJ/mol)

## C=C[C@H](OC)OC/C=C/c1ccc(F)cc1

conformer	shape	relative energy (kJ/mol)
1	C1-C2-C3-O4 131°; C2-C3-O4-C5 -61°; C2-C3-O6-C7 -171°; C3-O6-C7-C8 70°; O6-C7-C8-C9 -118°	0.00
2	C1-C2-C3-O4 133°; C2-C3-O4-C5 -61°; C2-C3-O6-C7 -163°; C3-O6-C7-C8 85°; O6-C7-C8-C9 5°	1.17
3	C1-C2-C3-O4 -6°; C2-C3-O4-C5 172°; C2-C3-O6-C7 59°; C3-O6-C7-C8 165°; O6-C7-C8-C9 -3°	1.33
4	C1-C2-C3-O4 -4°; C2-C3-O4-C5 173°; C2-C3-O6-C7 62°; C3-O6-C7-C8 176°; O6-C7-C8-C9 -126°	2.22
5	C1-C2-C3-O4 132°; C2-C3-O4-C5 -61°; C2-C3-O6-C7 -169°; C3-O6-C7-C8 -172°; O6-C7-C8-C9 -122°	2.93

## C=C[C@H](OC/C=C/B(O)O)[C@H]1CO1

conformer	shape	relative energy (kJ/mol)
1	C1-C2-C3-O4 -132°; C2-C3-O4-C5 148°; C3-O4-C5-C6 -80°; O4-C5-C6-C7 -4°; C6-C7-B8-O9 179°	0.00
2	C1-C2-C3-O4 -121°; C2-C3-O4-C5 79°; C3-O4-C5-C6 69°; O4-C5-C6-C7 -129°; C6-C7-B8-O9 175°	2.55
3	C1-C2-C3-O4 -122°; C2-C3-O4-C5 76°; C3-O4-C5-C6 67°; O4-C5-C6-C7 -131°; C6-C7-B8-O9 178°	4.60

## C=C[C@H](OC/C=C/B(O)O)[C@@H]1CO1

conformer	shape	relative energy (kJ/mol)
1	C1-C2-C3-O4 -121°; C2-C3-O4-C5 72°; C3-O4-C5-C6 68°; O4-C5-C6-C7 -127°; C6-C7-B8-O9 -179°	0.00
2	C1-C2-C3-O4 -124°; C2-C3-O4-C5 73°; C3-O4-C5-C6 -179°; O4-C5-C6-C7 1°; C6-C7-B8-O9 -179°	0.10
3	C1-C2-C3-O4 -124°; C2-C3-O4-C5 69°; C3-O4-C5-C6 65°; O4-C5-C6-C7 -130°; C6-C7-B8-O9 -179°	1.80

## C=C[C@H](OC/C=C\B(O)O)[C@H]1CO1

conformer	shape	relative energy (kJ/mol)
1	C1-C2-C3-O4 -123°; C2-C3-O4-C5 69°; C3-O4-C5-C6 178°; O4-C5-C6-C7 176°; C6-C7-B8-O9 -176°	0.00
2	C1-C2-C3-O4 8°; C2-C3-O4-C5 84°; C3-O4-C5-C6 -177°; O4-C5-C6-C7 147°; C6-C7-B8-O9 -172°	2.03
3	C1-C2-C3-O4 -122°; C2-C3-O4-C5 70°; C3-O4-C5-C6 178°; O4-C5-C6-C7 179°; C6-C7-B8-O9 -178°	11.92
4	C1-C2-C3-O4 -131°; C2-C3-O4-C5 169°; C3-O4-C5-C6 -172°; O4-C5-C6-C7 178°; C6-C7-B8-O9 -180°	15.42

## C=C[C@H](OC/C=C\B(O)O)[C@@H]1CO1

conformer	shape	relative energy (kJ/mol)
1	C1-C2-C3-O4 -121°; C2-C3-O4-C5 177°; C3-O4-C5-C6 -61°; O4-C5-C6-C7 -58°; C6-C7-B8-O9 -159°; hydrogen bond O10-H···O4 1.79 Å	0.00
2	C1-C2-C3-O4 -120°; C2-C3-O4-C5 177°; C3-O4-C5-C6 -60°; O4-C5-C6-C7 -59°; C6-C7-B8-O9 -157°; hydrogen bond O10-H···O4 1.81 Å	10.58
3	C1-C2-C3-O4 -121°; C2-C3-O4-C5 73°; C3-O4-C5-C6 179°; O4-C5-C6-C7 -168°; C6-C7-B8-O9 -6°	16.67

## C=C[C@H](OC/C=C\B(O)O)OC(F)(F)F

conformer	shape	relative energy (kJ/mol)
1	C1-C2-C3-O4 -128°; C2-C3-O4-C5 172°; C3-O4-C5-C6 89°; O4-C5-C6-C7 -143°; C6-C7-B8-O9 -15°	0.00
2	C1-C2-C3-O4 -128°; C2-C3-O4-C5 172°; C3-O4-C5-C6 88°; O4-C5-C6-C7 -146°; C6-C7-B8-O9 172°	12.06
3	C1-C2-C3-O4 -114°; C2-C3-O4-C5 90°; C3-O4-C5-C6 79°; O4-C5-C6-C7 -127°; C6-C7-B8-O9 11°	16.54
4	C1-C2-C3-O4 -112°; C2-C3-O4-C5 87°; C3-O4-C5-C6 74°; O4-C5-C6-C7 -132°; C6-C7-B8-O9 9°	16.68
5	C1-C2-C3-O4 -115°; C2-C3-O4-C5 81°; C3-O4-C5-C6 177°; O4-C5-C6-C7 177°; C6-C7-B8-O9 1°	19.09